# Bonds broken and formed, calculated (gas phase, 298.15 K, bond dissociation enthalpies in kJ/mol, ±2 kJ/mol)

NCNC[N+](=O)[O-] + O → NO + CNC[N+](=O)[O-]: ΔH 181 kJ/mol
  broken: N-C in NCNC[N+](=O)[O-] 350, O-H in O 496
  formed: N-O in NO 266, C-H in CNC[N+](=O)[O-] 399

CC(C)(C)CC(=N)O + CCl → CCC(C)(C)CC(=N)O + Cl: ΔH -28 kJ/mol
  broken: C-H in CC(C)(C)CC(=N)O 429, C-Cl in CCl 350
  formed: C-C in CCC(C)(C)CC(=N)O 376, H-Cl in Cl 431